**Heats of reaction (computed, isolated molecules, 298.15 K, ±4 kJ/mol)**

reaction: type | ΔH (kJ/mol) | ΔG (kJ/mol)
O=[N+]([O-])c1ccccc1CC1CN(O)CCO1 + O → ON1CCOC(Cc2ccccc2)C1 + O[N+](=O)[O-]: reverse of the nitration of the aromatic ring with nitric acid | 120.8 | 112.7
ON1CCOC(Cc2ccccc2Cl)C1 + Cl → ON1CCOC(Cc2ccccc2)C1 + ClCl: reverse of the chlorination of the aromatic ring | 125.4 | 121.9